Conformers of CCO[C@@H]1N[C@](O)(C(N)=O)C[C@H]1N (computed, isolated molecules, atoms numbered as in the SMILES, hydrogens last, ±0.4 kJ/mol)

| conformer | shape | relative energy (kJ/mol) |
| --- | --- | --- |
| 1 | C1-C2-O3-C4 85°; C2-O3-C4-N5 -163°; N5-C6-O7-H21 -140°; N5-C6-C8-N9 -36°; C6-C8-N9-H22 179°; hydrogen bond O7-H···O10 1.99 Å; hydrogen bond N13-H···O7 2.29 Å | 0.0 |
| 2 | C1-C2-O3-C4 177°; C2-O3-C4-N5 -70°; N5-C6-O7-H21 -129°; N5-C6-C8-N9 -45°; C6-C8-N9-H22 19°; hydrogen bond O7-H···O10 1.94 Å; hydrogen bond N9-H···O3 2.01 Å | 5.1 |
| 3 | C1-C2-O3-C4 -81°; C2-O3-C4-N5 -78°; N5-C6-O7-H21 -140°; N5-C6-C8-N9 -35°; C6-C8-N9-H22 177°; hydrogen bond O7-H···O10 2.01 Å | 8.2 |
| 4 | C1-C2-O3-C4 -84°; C2-O3-C4-N5 -82°; N5-C6-O7-H21 -141°; N5-C6-C8-N9 -35°; C6-C8-N9-H22 18°; hydrogen bond O7-H···O10 2.01 Å | 8.3 |
| 5 | C1-C2-O3-C4 -180°; C2-O3-C4-N5 -76°; N5-C6-O7-H21 -28°; N5-C6-C8-N9 145°; C6-C8-N9-H22 -11°; hydrogen bond N5-H···O10 2.21 Å | 8.5 |